Conformers, calculated (isolated molecules, atoms numbered as in the SMILES, hydrogens last, from a machine-learned potential, ±0.4 kJ/mol)

C=C[C@H](C)OC/C=C/COC:

conformer: shape | relative energy (kJ/mol)
- 1: C1-C2-C3-C4 -121°; C2-C3-O5-C6 -70°; C3-O5-C6-C7 -71°; O5-C6-C7-C8 121°; C7-C8-C9-O10 -127° | 0.0
- 2: C1-C2-C3-C4 -121°; C2-C3-O5-C6 -74°; C3-O5-C6-C7 -82°; O5-C6-C7-C8 -8°; C7-C8-C9-O10 -1° | 0.7
- 3: C1-C2-C3-C4 -119°; C2-C3-O5-C6 -70°; C3-O5-C6-C7 -179°; O5-C6-C7-C8 -2°; C7-C8-C9-O10 -122° | 2.0
- 4: C1-C2-C3-C4 -120°; C2-C3-O5-C6 -71°; C3-O5-C6-C7 175°; O5-C6-C7-C8 120°; C7-C8-C9-O10 -3° | 2.6
- 5: C1-C2-C3-C4 -120°; C2-C3-O5-C6 -71°; C3-O5-C6-C7 -176°; O5-C6-C7-C8 -125°; C7-C8-C9-O10 -11° | 3.2

C=C[C@H](C)OC/C=C\COC:

- 1: C1-C2-C3-C4 -119°; C2-C3-O5-C6 -66°; C3-O5-C6-C7 -66°; O5-C6-C7-C8 -51°; C7-C8-C9-O10 -150° | 0.0
- 2: C1-C2-C3-C4 -120°; C2-C3-O5-C6 -71°; C3-O5-C6-C7 180°; O5-C6-C7-C8 -128°; C7-C8-C9-O10 -122° | 2.3
- 3: C1-C2-C3-C4 -122°; C2-C3-O5-C6 -70°; C3-O5-C6-C7 -177°; O5-C6-C7-C8 -124°; C7-C8-C9-O10 21° | 2.9
- 4: C1-C2-C3-C4 124°; C2-C3-O5-C6 -159°; C3-O5-C6-C7 70°; O5-C6-C7-C8 -128°; C7-C8-C9-O10 132° | 3.0
- 5: C1-C2-C3-C4 -120°; C2-C3-O5-C6 -69°; C3-O5-C6-C7 -176°; O5-C6-C7-C8 -8°; C7-C8-C9-O10 119° | 3.9

C#Cc1cccc(N(C)c2ccccc2)c1:

- 1: C6-C7-N8-C9 -172°; C7-N8-C10-C11 37° | 0.0
- 2: C6-C7-N8-C9 -114°; C7-N8-C10-C11 -143° | 1.4
- 3: C6-C7-N8-C9 -65°; C7-N8-C10-C11 -42° | 1.5

O=S(=O)(N[C@H]1N[C@H]2C[C@H](C(F)F)[C@H]3CCCC[C@]123)c1csnn1:

- 1: O1-S2-N4-C5 -179°; S2-N4-C5-N6 106°; C8-C9-C10-F11 176°; O1-S2-C19-C20 -11°; C9 on C13 equatorial; C5 on C18 axial; C7 on C18 equatorial | 0.0
- 2: O1-S2-N4-C5 -178°; S2-N4-C5-N6 104°; C8-C9-C10-F11 -66°; O1-S2-C19-C20 -10°; C9 on C13 equatorial; C5 on C18 axial; C7 on C18 equatorial | 1.0
- 3: O1-S2-N4-C5 -176°; S2-N4-C5-N6 115°; C8-C9-C10-F11 59°; O1-S2-C19-C20 -120°; C9 on C13 equatorial; C5 on C18 axial; C7 on C18 equatorial | 7.6
- 4: O1-S2-N4-C5 -156°; S2-N4-C5-N6 115°; C8-C9-C10-F11 177°; O1-S2-C19-C20 122°; C9 on C13 equatorial; C5 on C18 axial; C7 on C18 equatorial | 7.9
- 5: O1-S2-N4-C5 -134°; S2-N4-C5-N6 118°; C8-C9-C10-F11 177°; O1-S2-C19-C20 2°; C9 on C13 equatorial; C5 on C18 axial; C7 on C18 equatorial | 8.9

O=S(=O)(N[C@H]1N[C@H]2C[C@H](C(F)F)[C@H]3CCCC[C@@]123)c1csnn1:

- 1: O1-S2-N4-C5 178°; S2-N4-C5-N6 104°; C8-C9-C10-F11 64°; O1-S2-C19-C20 -12°; C9 on C13 axial; C5 on C18 axial; C7 on C18 equatorial | 0.0
- 2: O1-S2-N4-C5 -169°; S2-N4-C5-N6 137°; C8-C9-C10-F11 -178°; O1-S2-C19-C20 12°; C9 on C13 axial; C5 on C18 axial; C7 on C18 equatorial | 2.6
- 3: O1-S2-N4-C5 178°; S2-N4-C5-N6 105°; C8-C9-C10-F11 -177°; O1-S2-C19-C20 -10° | 13.2
- 4: O1-S2-N4-C5 -173°; S2-N4-C5-N6 123°; C8-C9-C10-F11 65°; O1-S2-C19-C20 -110° | 21.3

C=C[C@H](F)OC(=O)CN(C)C:

- 1: C1-C2-C3-F4 -118°; C2-C3-O5-C6 -158°; C3-O5-C6-O7 4°; O5-C6-C8-N9 -179°; C6-C8-N9-C10 65° | 0.0
- 2: C1-C2-C3-F4 -7°; C2-C3-O5-C6 -158°; C3-O5-C6-O7 3°; O5-C6-C8-N9 -179°; C6-C8-N9-C10 -65° | 1.4
- 3: C1-C2-C3-F4 130°; C2-C3-O5-C6 -158°; C3-O5-C6-O7 4°; O5-C6-C8-N9 -180°; C6-C8-N9-C10 65° | 2.3
- 4: C1-C2-C3-F4 -120°; C2-C3-O5-C6 -155°; C3-O5-C6-O7 3°; O5-C6-C8-N9 -175°; C6-C8-N9-C10 -168° | 2.9
- 5: C1-C2-C3-F4 -5°; C2-C3-O5-C6 -154°; C3-O5-C6-O7 6°; O5-C6-C8-N9 -174°; C6-C8-N9-C10 -168° | 4.3